## Bonds broken and formed (computed, gas phase, 298.15 K, bond dissociation enthalpies in kJ/mol, ±2 kJ/mol)

CC(O)=CC(C)(C)C + hydrogen peroxide, OO -> methanol, CO + CC(O)=CC(C)(C)O; broken C-C in CC(O)=CC(C)(C)C 306.3, O-O in hydrogen peroxide, OO 209.5; formed C-O in methanol, CO 384.1, C-O in CC(O)=CC(C)(C)O 367.3; ΔH 515.8 - 751.4 = -235.6 kJ/mol